# Computed geometry (gas phase, Å, at the energy minimum)

24
C10H12O2
H -1.42 2.86 -0.93
O 2.41 -2.10 0.70
C -0.04 -1.04 1.44
H -1.64 -2.12 3.29
H -0.22 2.68 -2.19
H 3.88 -0.88 -0.92
H -2.05 -0.29 -2.37
C -1.34 -0.58 1.88
C 2.98 -0.29 -0.73
C 0.73 -0.44 0.51
C -2.03 -1.23 2.83
H -1.75 0.32 1.44
C -0.73 0.86 -1.19
C -1.29 -0.29 -1.60
H 2.47 -0.09 -1.68
H 0.37 -1.92 1.91
H -1.00 -1.24 -1.19
H -3.00 -0.88 3.16
H 3.24 0.68 -0.30
C 0.35 0.84 -0.17
O 0.95 1.86 0.10
C 2.08 -1.04 0.20
C -1.09 2.20 -1.73
H -1.88 2.12 -2.48

Structure: C=C/C=C(/C(C)=O)C(=O)C(=C)C

20
C8H8F2O2
H -1.07 -0.13 -3.18
H 2.76 1.01 0.23
O -2.25 0.89 -0.67
H 1.05 0.14 1.51
C -1.41 -0.64 -2.28
C 1.24 0.36 -1.14
C 0.02 0.25 -0.30
H 0.15 -0.01 3.70
F -2.69 -1.02 -2.42
H -1.68 -0.07 3.97
O 1.12 0.60 -2.33
H 3.34 0.29 -1.29
C -0.85 -0.01 3.28
H -2.05 0.10 1.55
H 2.68 -0.74 0.01
C 2.59 0.22 -0.51
C 0.07 0.16 1.04
C -1.05 0.08 1.96
F -0.66 -1.76 -2.09
C -1.29 0.26 -1.03

Structure: C=C/C=C(/C(C)=O)C(=O)C(F)F

22
C8H11NO2
H -0.96 3.02 -0.86
H -1.40 2.66 0.81
H -0.10 3.82 0.47
H -3.24 -2.39 -1.71
C 0.08 0.42 -0.19
C -0.57 2.89 0.15
H -0.91 -2.01 -1.04
H 2.59 -2.65 0.76
H 3.62 -1.43 0.95
H -1.91 0.90 -0.66
H 1.99 0.03 1.75
C 1.15 -0.64 -0.09
C 1.70 -0.92 1.30
C -1.16 0.11 -0.62
C -1.62 -1.20 -1.03
O 1.48 -1.29 -1.05
C -2.89 -1.41 -1.41
N 2.80 -1.86 1.35
H 0.86 -1.30 1.89
C 0.47 1.80 0.18
O 1.62 2.04 0.49
H -3.61 -0.60 -1.42

Structure: C=C/C=C(/C(C)=O)C(=O)CN